## Effects of one substituent, calculated (gas phase, 298.15 K, ±0.5 kcal/mol)

### Bond dissociation enthalpy

substituent: molecule | product | bond dissociation enthalpy (kcal/mol)
isopropenyl: C=C(C)CC(=S)SC | [CH2]C(=C)C + CS[C]=S | 67.8
4-methylphenyl: CSC(=S)Cc1ccc(C)cc1 | CS[C]=S + [CH2]c1ccc(C)cc1 | 69.0
phenyl: CSC(=S)Cc1ccccc1 | CS[C]=S + [CH2]c1ccccc1 | 69.1
4-fluorophenyl: CSC(=S)Cc1ccc(F)cc1 | CS[C]=S + [CH2]c1ccc(F)cc1 | 69.3
formyl: CSC(=S)CC=O | CS[C]=S + [CH2]C=O | 72.6
dimethylphosphino: CSC(=S)CP(C)C | CS[C]=S + [CH2]P(C)C | 78.0
H: CSC(C)=S | CS[C]=S + [CH3] | 81.6

### Deprotonation enthalpy

substituent: molecule | product | deprotonation enthalpy (kcal/mol)
carboxy: O=C(O)C(=O)Cc1ccc(Cl)cc1 | O=C(O)C(=O)[CH-]c1ccc(Cl)cc1 | 322.7
bromo: O=C(Br)Cc1ccc(Cl)cc1 | O=C(Br)[CH-]c1ccc(Cl)cc1 | 328.1
methoxycarbonyl: COC(=O)C(=O)Cc1ccc(Cl)cc1 | COC(=O)C(=O)[CH-]c1ccc(Cl)cc1 | 334.8
fluoro: O=C(F)Cc1ccc(Cl)cc1 | O=C(F)[CH-]c1ccc(Cl)cc1 | 336.8
dimethylphosphino: CP(C)C(=O)Cc1ccc(Cl)cc1 | CP(C)C(=O)[CH-]c1ccc(Cl)cc1 | 337.9
vinyl: C=CC(=O)Cc1ccc(Cl)cc1 | C=CC(=O)[CH-]c1ccc(Cl)cc1 | 340.2
phenoxy: O=C(Cc1ccc(Cl)cc1)Oc1ccccc1 | O=C([CH-]c1ccc(Cl)cc1)Oc1ccccc1 | 340.8
methylthio: CSC(=O)Cc1ccc(Cl)cc1 | CSC(=O)[CH-]c1ccc(Cl)cc1 | 341.0
aminomethyl: NCC(=O)Cc1ccc(Cl)cc1 | NCC(=O)[CH-]c1ccc(Cl)cc1 | 341.5
H: O=CCc1ccc(Cl)cc1 | O=C[CH-]c1ccc(Cl)cc1 | 341.8
tert-butyl: CC(C)(C)C(=O)Cc1ccc(Cl)cc1 | CC(C)(C)C(=O)[CH-]c1ccc(Cl)cc1 | 343.4
hydroxy: O=C(O)Cc1ccc(Cl)cc1 | O=C(O)[CH-]c1ccc(Cl)cc1 | 344.9
methoxy: COC(=O)Cc1ccc(Cl)cc1 | COC(=O)[CH-]c1ccc(Cl)cc1 | 347.6

### Proton affinity

substituent: molecule | product | proton affinity (kcal/mol)
H: CC(=O)OC(C)CC#N | CC(=[OH+])OC(C)CC#N | 196.5
allyl: C=CCCC(CC#N)OC(C)=O | C=CCCC(CC#N)OC(C)=[OH+] | 199.1
methoxymethyl: COCCC(CC#N)OC(C)=O | COCCC(CC#N)OC(C)=[OH+] | 199.9
methylsulfonyl: CC(=O)OC(CC#N)CS(C)(=O)=O | CC(=[OH+])OC(CC#N)CS(C)(=O)=O | 200.4
4-aminophenyl: CC(=O)OC(CC#N)Cc1ccc(N)cc1 | CC(=[OH+])OC(CC#N)Cc1ccc(N)cc1 | 201.4
methoxycarbonyl: COC(=O)CC(CC#N)OC(C)=O | COC(=O)CC(CC#N)OC(C)=[OH+] | 206.2